Calculated positions (Å) and forces (eV/Å, ±0.009), distorted molecules. Atoms in the order of the SMILES, hydrogens last

**C[S@](=O)C[C@@H](C#N)CN**

Energy above the relaxed shape: 0.201 eV

atom x y z Fx Fy Fz
C1 -2.196 -0.703 1.834 0.248 -1.314 0.650
S2 -0.684 0.244 1.577 0.277 -1.278 0.011
O3 -1.082 1.519 0.982 -0.417 1.167 -0.264
C4 -0.117 -0.782 0.200 -0.409 -0.315 -0.510
C5 1.288 -0.404 -0.302 0.120 0.021 1.479
C6 1.682 -1.327 -1.355 -0.179 0.446 0.314
N7 1.994 -2.065 -2.179 0.218 -0.512 -0.560
C8 1.413 1.071 -0.728 -1.089 -0.531 -0.181
N9 0.319 1.395 -1.634 1.511 0.896 -2.045
H10 -2.774 -0.742 0.909 0.110 0.026 0.069
H11 -2.736 -0.157 2.599 -0.184 0.047 0.050
H12 -1.980 -1.757 2.231 -0.153 1.524 -0.633
H13 -0.179 -1.819 0.553 0.309 0.142 -0.101
H14 -0.859 -0.673 -0.617 0.355 0.112 0.426
H15 1.980 -0.555 0.557 -0.203 -0.020 -0.535
H16 1.381 1.690 0.157 0.223 0.128 0.335
H17 2.358 1.167 -1.218 0.549 0.281 -0.306
H18 0.622 2.127 -2.332 -0.564 -1.227 1.218
H19 -0.454 1.753 -1.128 -0.722 0.403 0.584

**O/C(=C/c1cccs1)CBr**

Energy above the relaxed shape: 0.245 eV

atom x y z Fx Fy Fz
O1 0.200 -1.713 2.716 -0.962 0.000 1.707
C2 0.032 -0.877 1.706 0.530 1.195 -2.196
C3 0.833 -0.922 0.609 -1.913 1.709 -0.539
C4 0.628 -0.084 -0.602 2.329 -0.396 0.666
C5 -0.463 0.351 -1.242 -2.069 0.359 -0.459
C6 -0.208 1.155 -2.401 -0.087 -0.260 -0.094
C7 1.131 1.280 -2.658 -0.806 -0.072 0.448
S8 2.066 0.498 -1.473 -0.239 -0.514 0.656
C9 -1.043 0.150 1.893 -0.040 -1.735 1.724
Br10 -2.809 -0.675 1.590 0.065 0.083 -0.064
H11 0.851 -2.359 2.506 0.697 -0.675 -0.266
H12 1.626 -1.600 0.555 1.107 -1.017 0.099
H13 -1.475 0.073 -0.909 0.552 0.220 -0.266
H14 -0.995 1.555 -3.037 0.290 -0.074 0.214
H15 1.589 1.806 -3.458 0.284 0.250 -0.405
H16 -1.082 0.416 2.964 0.069 0.152 -0.663
H17 -0.978 0.968 1.233 0.194 0.777 -0.562

**O=CN(CBr)CCO**

Energy above the relaxed shape: 10.363 eV

atom x y z Fx Fy Fz
O1 -1.225 -1.414 2.197 7.322 4.054 -1.563
C2 0.021 -0.752 1.898 -13.720 -1.566 -5.530
N3 0.191 0.003 0.694 4.901 0.118 6.034
C4 1.516 0.720 0.832 -16.002 9.727 -15.409
Br5 1.441 2.377 1.268 -0.556 6.391 3.341
C6 -0.801 0.516 -0.132 -4.194 -1.613 8.746
C7 -0.943 -0.426 -1.020 -5.216 -9.805 -15.761
O8 0.189 -0.426 -2.112 0.339 -0.491 -0.037
H9 0.849 -0.846 2.345 5.955 -1.128 4.079
H10 2.078 0.231 1.127 16.261 -14.190 9.810
H11 1.939 1.006 -0.235 -1.026 -2.214 1.294
H12 -0.662 1.335 -0.656 0.908 4.828 -1.150
H13 -1.858 0.297 0.594 2.476 1.517 -1.967
H14 -1.850 -0.242 -1.895 1.492 1.011 2.519
H15 -1.344 -1.543 -1.185 1.577 1.857 2.866
H16 0.098 -1.057 -2.920 -0.517 1.507 2.729